Reaction enthalpies from bond strengths (calculated, gas phase, 298.15 K, bond dissociation enthalpies in kJ/mol, ±2 kJ/mol)

Cc1ccc(C2=CC(c3ccccc3)C2)cc1 + Br (hydrogen bromide) -> Brc1ccccc1 (bromobenzene) + Cc1ccc(C2=CCC2)cc1; broken C-C in Cc1ccc(C2=CC(c3ccccc3)C2)cc1 376, Br-H in Br (hydrogen bromide) 365; formed C-Br in Brc1ccccc1 (bromobenzene) 343, C-H in Cc1ccc(C2=CCC2)cc1 360; ΔH 741 - 703 = 38 kJ/mol

Cc1ccc(C2=CCC2)cc1 + ClCl (chlorine) -> Cc1ccc(C2=CCC2)c(Cl)c1 + Cl (hydrogen chloride); broken C-H in Cc1ccc(C2=CCC2)cc1 472, Cl-Cl in ClCl (chlorine) 242; formed C-Cl in Cc1ccc(C2=CCC2)c(Cl)c1 404, H-Cl in Cl (hydrogen chloride) 431; ΔH 714 - 835 = -121 kJ/mol

FC(F)(F)C1=CC(Cl)C1 + Cl (hydrogen chloride) -> ClC1=CC(Cl)C1 + FC(F)F (fluoroform); broken C-C in FC(F)(F)C1=CC(Cl)C1 460, Cl-H in Cl (hydrogen chloride) 431; formed C-Cl in ClC1=CC(Cl)C1 413, C-H in FC(F)F (fluoroform) 446; ΔH 891 - 859 = 32 kJ/mol

FC(F)(F)C1=CCC1 + CCl (chloromethane) -> CC1C=C(C(F)(F)F)C1 + Cl (hydrogen chloride); broken C-H in FC(F)(F)C1=CCC1 383, C-Cl in CCl (chloromethane) 350; formed C-C in CC1C=C(C(F)(F)F)C1 341, H-Cl in Cl (hydrogen chloride) 431; ΔH 733 - 772 = -39 kJ/mol